## Computed molecules in contact (gas phase, best geometry found, against the relaxed molecules far apart, ±0.4 kJ/mol)

pair,energy gained on contact (kJ/mol)
C1=CCCC1 with Oc1ccccc1 (phenol),16.5